Calculated proton affinities (gas phase, 298.15 K, from a machine-learned potential, ±0.6 kcal/mol):

Clc1nc(Cc2ccccc2)c[nH]1:

| ion formed | atom | proton affinity (kcal/mol) |
| --- | --- | --- |
| Clc1[nH]cc(Cc2ccccc2)[nH+]1 | N | 227.2 |

COc1ccc(CPc2cccs2)cc1:

| ion formed | atom | proton affinity (kcal/mol) |
| --- | --- | --- |
| COc1ccc(C[PH2+]c2cccs2)cc1 | P | 221.3 |
| C[OH+]c1ccc(CPc2cccs2)cc1 | O | 191.2 |

CCC1CCNCC1:

| ion formed | atom | proton affinity (kcal/mol) |
| --- | --- | --- |
| CCC1CC[NH2+]CC1 | N | 229.0 |

Nc1ccc(C(O)C(O)C=O)cc1:

| ion formed | atom | proton affinity (kcal/mol) |
| --- | --- | --- |
| [NH3+]c1ccc(C(O)C(O)C=O)cc1 | N | 209.0 |
| Nc1ccc(C([OH2+])C(O)C=O)cc1 | O | 202.2 |
| Nc1ccc(C(O)C(O)C=[OH+])cc1 | O | 201.6 |
| Nc1ccc(C(O)C([OH2+])C=O)cc1 | O | 198.8 |

O=C(O)CC(=O)OCCl:

| ion formed | atom | proton affinity (kcal/mol) |
| --- | --- | --- |
| O=C(O)CC(=[OH+])OCCl | O | 200.1 |
| O=C(CC(O)=[OH+])OCCl | O | 199.6 |

CS(=O)(=O)CNc1cccc(Cl)c1:

| ion formed | atom | proton affinity (kcal/mol) |
| --- | --- | --- |
| CS(=O)(=O)C[NH2+]c1cccc(Cl)c1 | N | 206.6 |
| CS(=O)(=[OH+])CNc1cccc(Cl)c1 | O | 195.2 |

C#CCC(=O)CCc1ccccc1:

| ion formed | atom | proton affinity (kcal/mol) |
| --- | --- | --- |
| C#CCC(=[OH+])CCc1ccccc1 | O | 204.4 |

C#CC(N)C(=O)OCCN:

| ion formed | atom | proton affinity (kcal/mol) |
| --- | --- | --- |
| C#CC(N)C(=O)OCC[NH3+] | N | 225.4 |
| C#CC([NH3+])C(=O)OCCN | N | 223.1 |